## Computed acidities (isolated molecules, 298.15 K, from a machine-learned potential, ±0.5 kcal/mol)

### CC(CCCl)P(=O)(O)O

| ion formed | atom | deprotonation enthalpy (kcal/mol) |
| --- | --- | --- |
| CC(CCCl)P(=O)([O-])O | O | 325.5 |

### CC(CCCl)[N+](=O)[O-]

| ion formed | atom | deprotonation enthalpy (kcal/mol) |
| --- | --- | --- |
| C[C-](CCCl)[N+](=O)[O-] | C | 348.9 |

### CC(CCF)C(=O)O

| ion formed | atom | deprotonation enthalpy (kcal/mol) |
| --- | --- | --- |
| CC(CCF)C(=O)[O-] | O | 340.6 |
| C[C-](CCF)C(=O)O | C | 366.2 |